Bond dissociation enthalpies (computed, gas phase, 298.15 K, machine-learned potential, ±0.02 eV)

C=CN1CCC(CC)CC1=O

bond,radicals formed,bond dissociation enthalpy (eV)
C-N,[CH]=C + CCC1CC[N]C(=O)C1,4.672
C-C,C=CN1CC[CH]CC1=O + [CH2]C,3.838
C-C,[CH2]C1CCN(C=C)C(=O)C1 + [CH3],3.892
C-H,[CH]=CN1CCC(CC)CC1=O + [H],4.852
C-H,C=[C]N1CCC(CC)CC1=O + [H],4.863
C-H,C=CN1[CH]CC(CC)CC1=O + [H],4.028
C-H,C=CN1C[CH]C(CC)CC1=O + [H],4.313
C-H,C=CN1CC[C](CC)CC1=O + [H],4.243
C-H,C=CN1CCC([CH]C)CC1=O + [H],4.291
C-H,[CH2]CC1CCN(C=C)C(=O)C1 + [H],4.405
C-H,C=CN1CCC(CC)[CH]C1=O + [H],4.053

C=CN1CCC(CN)CC1=O

bond,radicals formed,bond dissociation enthalpy (eV)
C-N,[CH]=C + NCC1CC[N]C(=O)C1,4.678
C-C,C=CN1CC[CH]CC1=O + [CH2]N,3.578
C-N,[CH2]C1CCN(C=C)C(=O)C1 + [NH2],3.744
C-H,[CH]=CN1CCC(CN)CC1=O + [H],4.854
C-H,C=[C]N1CCC(CN)CC1=O + [H],4.861
C-H,C=CN1[CH]CC(CN)CC1=O + [H],4.058
C-H,C=CN1C[CH]C(CN)CC1=O + [H],4.318
C-H,C=CN1CC[C](CN)CC1=O + [H],4.247
C-H,C=CN1CCC([CH]N)CC1=O + [H],4.003
N-H,C=CN1CCC(C[NH])CC1=O + [H],4.315
C-H,C=CN1CCC(CN)[CH]C1=O + [H],4.058

C=CN1CCC(Cc2ccccc2)CC1=O

bond,radicals formed,bond dissociation enthalpy (eV)
C-N,[CH]=C + O=C1CC(Cc2ccccc2)CC[N]1,4.677
C-C,C=CN1CC[CH]CC1=O + [CH2]c1ccccc1,3.386
C-C,[CH2]C1CCN(C=C)C(=O)C1 + [c]1ccccc1,4.504
C-H,[CH]=CN1CCC(Cc2ccccc2)CC1=O + [H],4.853
C-H,C=[C]N1CCC(Cc2ccccc2)CC1=O + [H],4.862
C-H,C=CN1[CH]CC(Cc2ccccc2)CC1=O + [H],4.034
C-H,C=CN1C[CH]C(Cc2ccccc2)CC1=O + [H],4.328
C-H,C=CN1CC[C](Cc2ccccc2)CC1=O + [H],4.250
C-H,C=CN1CCC([CH]c2ccccc2)CC1=O + [H],3.859
C-H,C=CN1CCC(Cc2[c]cccc2)CC1=O + [H],4.876
C-H,C=CN1CCC(Cc2c[c]ccc2)CC1=O + [H],4.882
C-H,C=CN1CCC(Cc2cc[c]cc2)CC1=O + [H],4.899
C-H,C=CN1CCC(Cc2ccccc2)[CH]C1=O + [H],4.059